**Geometry and vibrations, calculated (gas phase, Å, at the energy minimum)**

Oc1cccc(/C=C/Cc2ccccc2)c1, C15H14O

Vibrational wavenumbers, cm⁻¹: 5, 18, 34, 75, 119, 160, 230, 243, 266, 290, 344, 346, 410, 416, 453, 466, 497, 535, 571, 618, 621, 631, 694, 711, 754, 770, 783, 810, 852, 861, 866, 901, 923, 934, 985, 989, 991, 995, 1005, 1015, 1019, 1050, 1089, 1099, 1107, 1172, 1175, 1194, 1197, 1199, 1205, 1225, 1280, 1302, 1329, 1340, 1345, 1355, 1365, 1376, 1478, 1489, 1492, 1532, 1539, 1633, 1645, 1653, 1656, 1705, 3029, 3073, 3136, 3149, 3167, 3170, 3173, 3181, 3185, 3195, 3197, 3206, 3214, 3842
Zero-point energy: 154.9 kcal/mol
Entropy at 298.15 K (vibrations below 60 cm^-1 counted as 60): 491.9 J/(mol K)
Rotational constants (GHz): 1.273, 0.194, 0.187

30
C15H14O
H -0.756 1.347 1.991
C -1.512 3.330 1.757
C -2.282 2.552 -0.788
H 0.864 -4.211 0.550
C 3.216 -1.822 -1.355
C -1.635 1.633 0.039
C 1.002 -2.380 -0.553
O -1.155 3.765 3.000
H 1.473 -0.611 -1.671
H 3.871 -1.149 -1.890
C -1.254 2.039 1.323
C -0.708 -0.696 0.150
H -0.280 -0.527 1.133
H -0.717 3.050 3.466
H -2.583 2.250 -1.782
C 1.523 -3.539 0.016
H -1.772 0.081 -1.463
C -2.538 3.846 -0.344
H -0.948 -2.813 0.179
C 2.877 -3.842 -0.097
C 1.865 -1.522 -1.236
H -0.938 -2.101 -1.426
H -3.038 4.549 -0.995
C -2.156 4.245 0.927
H -2.345 5.245 1.290
C -1.375 0.282 -0.472
H 3.265 -4.746 0.351
C -0.469 -2.052 -0.441
H 4.778 -3.219 -0.874
C 3.727 -2.985 -0.785

S/C=C/c1cccc(-c2ccc(Cl)cc2)c1, C14H11ClS

Vibrational wavenumbers, cm⁻¹: 35, 43, 58, 76, 111, 116, 186, 233, 264, 265, 274, 294, 333, 377, 417, 429, 466, 486, 524, 596, 605, 643, 675, 708, 730, 761, 787, 807, 828, 842, 848, 898, 911, 923, 957, 968, 983, 985, 994, 1015, 1033, 1068, 1113, 1122, 1124, 1188, 1200, 1212, 1271, 1288, 1309, 1319, 1331, 1341, 1351, 1421, 1470, 1512, 1538, 1609, 1625, 1644, 1650, 1660, 2703, 3148, 3176, 3176, 3184, 3186, 3188, 3190, 3203, 3212, 3213
Zero-point energy: 127.8 kcal/mol
Entropy at 298.15 K (vibrations below 60 cm^-1 counted as 60): 510.5 J/(mol K)
Rotational constants (GHz): 0.767, 0.163, 0.137

27
C14H11ClS
C -0.693 0.226 -0.161
C 0.787 -3.196 -0.856
C -0.283 1.531 0.402
C -0.790 3.503 1.722
C -1.163 2.275 1.194
H -3.370 -1.328 -1.551
H -2.144 1.879 1.418
H 2.357 3.684 0.476
Cl 0.953 5.528 2.113
H -1.471 4.071 2.339
C -2.366 -1.189 -1.177
H 1.223 -0.673 0.126
H 2.279 -2.500 0.471
C -0.144 -2.066 -0.778
S 3.100 -4.597 -0.269
H -1.743 -3.179 -1.681
C 0.481 3.997 1.459
C 1.951 -3.284 -0.199
C -1.448 -2.229 -1.255
H 2.448 -5.329 -1.180
C 0.217 -0.826 -0.242
H -2.704 0.848 -0.601
H 0.477 -4.020 -1.490
C 0.988 2.053 0.154
C 1.376 3.280 0.677
H 1.677 1.507 -0.476
C -1.996 0.033 -0.633

S/C=C/c1cccc(-c2cccs2)c1, C12H10S2

Vibrational wavenumbers, cm⁻¹: 29, 52, 63, 89, 118, 152, 257, 261, 270, 274, 316, 355, 427, 448, 500, 567, 597, 620, 628, 693, 703, 706, 763, 786, 807, 827, 843, 864, 884, 902, 917, 918, 957, 978, 991, 1014, 1027, 1071, 1100, 1113, 1188, 1205, 1245, 1273, 1306, 1310, 1336, 1352, 1383, 1456, 1482, 1519, 1574, 1620, 1648, 1659, 2702, 3147, 3174, 3176, 3183, 3190, 3204, 3212, 3226, 3256
Zero-point energy: 112.8 kcal/mol
Entropy at 298.15 K (vibrations below 60 cm^-1 counted as 60): 479.6 J/(mol K)
Rotational constants (GHz): 0.922, 0.271, 0.212

24
C12H10S2
S 5.159 1.041 0.686
C 2.980 -0.043 -0.629
S -1.499 0.762 2.321
C 0.556 0.091 0.021
H 1.994 -1.676 -2.480
H -4.950 1.228 1.439
H -0.357 -2.355 -2.812
C -1.097 -1.182 -1.182
C -3.123 1.229 2.585
H -3.420 1.641 3.534
C -1.831 0.255 0.707
C 1.571 -0.412 -0.798
H -2.121 -1.501 -1.312
C 3.495 0.569 0.445
C -0.102 -1.667 -2.017
C 1.222 -1.287 -1.830
C -3.157 0.441 0.409
H 0.795 0.816 0.788
H 2.878 0.825 1.297
C -3.897 1.000 1.483
H 5.617 0.615 -0.497
H 3.639 -0.312 -1.447
C -0.774 -0.287 -0.154
H -3.578 0.209 -0.558